## Calculated geometry (isolated molecules, Å, at the energy minimum)

### O=C(N[C@H]1CC[C@H](/N=N/[C@H]2Cc3cnoc3C2)NC1)c1ncsn1, C14H17N7O2S

41
O=C(N[C@H]1CC[C@H](/N=N/[C@H]2Cc3cnoc3C2)NC1)c1ncsn1
O 3.14 3.15 2.77
C 2.04 3.20 3.29
N 1.00 2.41 2.96
C 1.10 1.42 1.91
C 0.04 0.35 2.08
C 0.11 -0.65 0.94
C 0.03 0.07 -0.41
N 0.29 -0.91 -1.46
N -0.75 -1.32 -2.00
C -0.50 -2.35 -3.01
C -1.11 -3.71 -2.54
C -1.72 -4.22 -3.81
C -2.36 -5.32 -4.44
N -2.72 -5.02 -5.66
O -2.33 -3.68 -5.88
C -1.74 -3.27 -4.76
C -1.19 -1.95 -4.35
N 1.02 1.12 -0.57
C 0.98 2.08 0.53
C 1.72 4.17 4.40
N 0.46 4.19 4.95
C 0.44 5.11 5.87
S 1.94 5.90 6.02
N 2.63 5.00 4.84
H 0.13 2.56 3.45
H 2.09 0.97 1.98
H -0.95 0.83 2.08
H 0.16 -0.15 3.04
H 1.05 -1.20 0.98
H -0.70 -1.38 1.01
H -0.96 0.50 -0.54
H 0.57 -2.45 -3.16
H -1.86 -3.53 -1.77
H -0.33 -4.34 -2.12
H -2.57 -6.31 -4.08
H -1.98 -1.22 -4.17
H -0.48 -1.53 -5.06
H 1.94 0.69 -0.63
H 1.77 2.81 0.39
H 0.02 2.61 0.48
H -0.43 5.35 6.47

Rotational constants (GHz): 1.271, 0.050, 0.049

### O=C(N[C@H]1CC[C@H](/N=N/[C@@H]2Cc3cnoc3C2)NC1)c1ncsn1, C14H17N7O2S

41
O=C(N[C@H]1CC[C@H](/N=N/[C@@H]2Cc3cnoc3C2)NC1)c1ncsn1
O 3.35 -2.01 3.32
C 3.89 -1.91 2.23
N 3.39 -1.22 1.19
C 2.10 -0.57 1.27
C 2.01 0.54 0.23
C 0.63 1.19 0.27
C -0.46 0.12 0.12
N -1.76 0.76 0.33
N -2.35 0.99 -0.74
C -3.64 1.65 -0.54
C -4.72 0.73 -1.19
C -4.92 1.36 -2.53
C -5.53 1.25 -3.80
N -5.29 2.31 -4.54
O -4.50 3.17 -3.76
C -4.31 2.56 -2.59
C -3.60 2.98 -1.35
N -0.36 -0.95 1.09
C 0.96 -1.57 1.08
C 5.22 -2.56 1.94
N 5.89 -3.24 2.92
C 7.00 -3.70 2.40
S 7.18 -3.28 0.76
N 5.75 -2.47 0.74
H 3.90 -1.24 0.32
H 2.02 -0.14 2.27
H 2.18 0.11 -0.76
H 2.79 1.28 0.41
H 0.48 1.70 1.23
H 0.52 1.93 -0.52
H -0.41 -0.31 -0.88
H -3.81 1.81 0.52
H -4.36 -0.30 -1.23
H -5.64 0.73 -0.59
H -6.12 0.46 -4.23
H -4.14 3.78 -0.82
H -2.58 3.31 -1.52
H -0.57 -0.58 2.01
H 1.09 -2.07 0.12
H 1.00 -2.33 1.86
H 7.72 -4.28 2.95

Rotational constants (GHz): 0.795, 0.055, 0.054

### CC(=O)OCC(=O)/C=C\C1CCC1, C10H14O3

27
CC(=O)OCC(=O)/C=C\C1CCC1
C -1.96 1.83 -3.83
C -0.79 1.06 -3.30
O -0.68 -0.13 -3.29
O 0.15 1.90 -2.81
C 1.20 1.25 -2.12
C 0.74 0.74 -0.77
O -0.40 0.92 -0.39
C 1.78 0.04 0.01
C 1.53 -0.74 1.07
C 0.21 -1.05 1.68
C 0.08 -2.30 2.57
C -0.86 -1.49 3.49
C -0.24 -0.21 2.90
H -2.59 1.17 -4.42
H -1.63 2.68 -4.41
H -2.53 2.20 -2.98
H 1.99 1.99 -1.99
H 1.59 0.41 -2.70
H 2.80 0.16 -0.33
H 2.39 -1.20 1.56
H -0.57 -1.02 0.92
H -0.30 -3.21 2.11
H 1.02 -2.52 3.07
H -0.78 -1.65 4.56
H -1.90 -1.60 3.19
H -0.88 0.65 2.69
H 0.63 0.12 3.48

Rotational constants (GHz): 1.756, 0.349, 0.326